Electron affinities of radicals, computed (gas phase, 298.15 K, from a machine-learned potential, ±0.6 kcal/mol)

radical: anion, electron affinity (kcal/mol)
COC([O])(CBr)c1ccc(Cl)cc1: COC([O-])(CBr)c1ccc(Cl)cc1, 77.9
COC([O])(C#N)COC(F)(F)F: COC([O-])(C#N)COC(F)(F)F, 91.0